Conformers (calculated, isolated molecules, atoms numbered as in the SMILES, hydrogens last, ±0.1 kcal/mol)

CC(=O)O[C@H]1N[C@@H]1Cc1ccccc1

| conformer | shape | relative energy (kcal/mol) |
| --- | --- | --- |
| 1 | C1-C2-O4-C5 -175°; C2-O4-C5-N6 91°; N6-C7-C8-C9 -40°; C7-C8-C9-C10 -90° | 0.00 |
| 2 | C1-C2-O4-C5 -179°; C2-O4-C5-N6 -174°; N6-C7-C8-C9 -167°; C7-C8-C9-C10 57° | 0.71 |
| 3 | C1-C2-O4-C5 178°; C2-O4-C5-N6 -174°; N6-C7-C8-C9 -169°; C7-C8-C9-C10 -123° | 0.73 |
| 4 | C1-C2-O4-C5 -179°; C2-O4-C5-N6 -160°; N6-C7-C8-C9 82°; C7-C8-C9-C10 103° | 1.01 |

CC(=O)O[C@H]1N[C@H]1F

| conformer | shape | relative energy (kcal/mol) |
| --- | --- | --- |
| 1 | C1-C2-O4-C5 177°; C2-O4-C5-N6 -156° | 0.00 |
| 2 | C1-C2-O4-C5 178°; C2-O4-C5-N6 -154° | 0.93 |
| 3 | C1-C2-O4-C5 -1°; C2-O4-C5-N6 74° | 6.07 |
| 4 | C1-C2-O4-C5 -1°; C2-O4-C5-N6 -147° | 6.64 |
| 5 | C1-C2-O4-C5 2°; C2-O4-C5-N6 85° | 7.43 |

14
CC(=O)O[C@H]1N[C@H]1F conformer 1, 0.00 kcal/mol
C 2.32 -0.06 0.95
C 1.00 0.52 0.55
O 0.47 1.49 1.02
O 0.45 -0.20 -0.46
C -0.82 0.24 -0.85
N -1.59 -0.81 -1.48
C -2.00 -0.33 -0.18
F -1.82 -1.22 0.83
H 2.74 0.54 1.75
H 2.99 -0.08 0.10
H 2.17 -1.09 1.28
H -0.84 1.25 -1.22
H -2.18 -0.49 -2.23
H -2.91 0.23 -0.05

14
CC(=O)O[C@H]1N[C@H]1F conformer 2, 0.93 kcal/mol
C 1.95 0.75 1.20
C 0.54 0.81 0.69
O -0.38 1.37 1.21
O 0.43 0.14 -0.48
C -0.88 0.11 -1.00
N -1.18 -1.03 -1.86
C -1.73 -0.99 -0.53
F -1.18 -1.81 0.41
H 2.21 -0.29 1.41
H 2.63 1.12 0.45
H 2.03 1.34 2.11
H -1.25 1.07 -1.30
H -0.39 -1.66 -1.90
H -2.80 -0.93 -0.42

14
CC(=O)O[C@H]1N[C@H]1F conformer 3, 6.07 kcal/mol
C 0.20 -1.90 -0.18
C -0.08 -1.26 1.16
O -0.38 -1.86 2.15
O 0.01 0.11 1.23
C 0.37 0.83 0.10
N -0.64 0.96 -0.94
C -0.33 2.10 -0.13
F -1.30 2.49 0.72
H -0.55 -1.58 -0.90
H 0.16 -2.97 -0.05
H 1.18 -1.61 -0.55
H 1.41 0.73 -0.18
H -0.26 1.01 -1.87
H 0.19 2.95 -0.56

14
CC(=O)O[C@H]1N[C@H]1F conformer 4, 6.64 kcal/mol
C -1.15 0.77 -1.14
C -0.74 1.40 0.16
O -1.33 2.30 0.69
O 0.38 0.92 0.77
C 1.09 -0.13 0.18
N 1.72 -1.05 1.12
C 0.56 -1.50 0.40
F -0.62 -1.57 1.07
H -0.33 0.80 -1.86
H -1.42 -0.28 -0.98
H -2.00 1.31 -1.53
H 1.68 0.15 -0.68
H 1.48 -0.79 2.07
H 0.68 -2.32 -0.28